# Enthalpies of homolysis, calculated (isolated molecules, 298.15 K, some bonds left out, from a machine-learned potential, ±0.6 kcal/mol)

## C=Cc1cncc(OC2(C)c3occ(CC(C)=O)c3CC2C)c1

bond: radicals formed | enthalpy of homolysis (kcal/mol)
C-C: vinyl radical ([CH]=C) + CC(=O)Cc1coc2c1CC(C)C2(C)Oc1c[c]cnc1 | 117.6
C-O: C=Cc1c[c]cnc1 + CC(=O)Cc1coc2c1CC(C)C2(C)[O] | 102.6
C-O: C=Cc1cncc([O])c1 + C[C]1c2occ(CC(C)=O)c2CC1C | 54.8
C-C: C=Cc1cncc(O[C]2c3occ(CC(C)=O)c3CC2C)c1 + methyl radical ([CH3]) | 77.9
C-C: C=Cc1cncc(OC2(C)c3oc[c]c3CC2C)c1 + [CH2]C(C)=O | 105.4
C-C: [CH2]c1coc2c1CC(C)C2(C)Oc1cncc(C=C)c1 + acetyl radical (C[C]=O) | 73.4
C-C: C=Cc1cncc(OC2(C)c3occ(C[C]=O)c3CC2C)c1 + methyl radical ([CH3]) | 85.4
C-C: C=Cc1cncc(OC2(C)[CH]Cc3c(CC(C)=O)coc32)c1 + methyl radical ([CH3]) | 88.0
C-H: [CH]=Cc1cncc(OC2(C)c3occ(CC(C)=O)c3CC2C)c1 + hydrogen atom ([H]) | 111.5
C-H: C=[C]c1cncc(OC2(C)c3occ(CC(C)=O)c3CC2C)c1 + hydrogen atom ([H]) | 105.1
C-H: C=Cc1[c]ncc(OC2(C)c3occ(CC(C)=O)c3CC2C)c1 + hydrogen atom ([H]) | 107.6
C-H: C=Cc1cn[c]c(OC2(C)c3occ(CC(C)=O)c3CC2C)c1 + hydrogen atom ([H]) | 106.6
C-H: [CH2]C1(Oc2cncc(C=C)c2)c2occ(CC(C)=O)c2CC1C + hydrogen atom ([H]) | 102.8
C-H: C=Cc1cncc(OC2(C)c3o[c]c(CC(C)=O)c3CC2C)c1 + hydrogen atom ([H]) | 119.4
C-H: [CH2]C(=O)Cc1coc2c1CC(C)C2(C)Oc1cncc(C=C)c1 + hydrogen atom ([H]) | 96.4
C-H: C=Cc1cncc(OC2(C)c3occ(CC(C)=O)c3[CH]C2C)c1 + hydrogen atom ([H]) | 91.2
C-H: C=Cc1cncc(OC2(C)[C](C)Cc3c(CC(C)=O)coc32)c1 + hydrogen atom ([H]) | 94.6
C-H: [CH2]C1Cc2c(CC(C)=O)coc2C1(C)Oc1cncc(C=C)c1 + hydrogen atom ([H]) | 101.7
C-H: C=Cc1[c]c(OC2(C)c3occ(CC(C)=O)c3CC2C)cnc1 + hydrogen atom ([H]) | 110.4

## C=Cc1cnn[nH]1

C-C: vinyl radical ([CH]=C) + [c]1cnn[nH]1 | 125.1
C-H: [CH]=Cc1cnn[nH]1 + hydrogen atom ([H]) | 111.1
C-H: C=[C]c1cnn[nH]1 + hydrogen atom ([H]) | 105.1
C-H: C=Cc1[c]nn[nH]1 + hydrogen atom ([H]) | 119.7
N-H: C=CC1=CN=N[N]1 + hydrogen atom ([H]) | 99.1